Calculated conformers of CC(C)(C)C[C@H](O)[C@@H](O)c1ccc([N+](=O)[O-])cc1 (isolated molecules, atoms numbered as in the SMILES, hydrogens last, ±0.4 kJ/mol):

| conformer | shape | ΔE (kJ/mol) |
| --- | --- | --- |
| 1 | C1-C2-C5-C6 171°; C2-C5-C6-O7 -90°; C5-C6-O7-H31 64°; C5-C6-C8-O9 173°; C6-C8-O9-H33 -42°; hydrogen bond O9-H···O7 2.07 Å | 0.0 |
| 2 | C1-C2-C5-C6 56°; C2-C5-C6-O7 -83°; C5-C6-O7-H31 -170°; C5-C6-C8-O9 173°; C6-C8-O9-H33 -172°; hydrogen bond O7-H···O9 2.13 Å | 0.1 |
| 3 | C1-C2-C5-C6 55°; C2-C5-C6-O7 -83°; C5-C6-O7-H31 -38°; C5-C6-C8-O9 171°; C6-C8-O9-H33 -36°; hydrogen bond O9-H···O7 2.07 Å | 1.5 |
| 4 | C1-C2-C5-C6 -64°; C2-C5-C6-O7 -79°; C5-C6-O7-H31 -36°; C5-C6-C8-O9 172°; C6-C8-O9-H33 -37°; hydrogen bond O9-H···O7 2.07 Å | 1.6 |